# Reaction thermochemistry (calculated, isolated molecules, 298.15 K, from a machine-learned potential, ±3 kJ/mol)

reaction	ΔH (kJ/mol)	Gibbs energy of reaction (kJ/mol)
CC(C)CC(O)[SiH3] + chlorine (ClCl) -> CC(C)C(Cl)C(O)[SiH3] + hydrogen chloride (Cl)	-138.8	-133.3
O=[N+]([O-])c1ccc(C=CS)cc1 + 1,3-butadiene (C=CC=C) -> O=[N+]([O-])c1ccc(C2CC=CCC2S)cc1	-157.8	-93.6
C=CCC(C=C)SC=CB(O)O + bromine (BrBr) -> C=CCC(C=C)SC(Br)C(Br)B(O)O	-94.6	-44.1